Proton affinities of CC(=O)OCSCBr (computed, gas phase, 298.15 K, from a machine-learned potential, ±1.9 kJ/mol):

| ion formed | atom | proton affinity (kJ/mol) |
| --- | --- | --- |
| CC(=[OH+])OCSCBr | O | 825.2 |
| CC(=O)OC[SH+]CBr | S | 794.3 |
| CC(=O)[OH+]CSCBr | O | 756.0 |